Computed vibrations (gas phase, harmonic)

O=C[C@H]1C[C@H](Cc2ccccc2)C(=O)O1, C12H12O3

Harmonic vibrations (cm^-1): 41, 51, 68, 83, 104, 120, 185, 217, 270, 362, 370, 396, 416, 432, 496, 521, 571, 628, 665, 705, 715, 741, 770, 796, 864, 867, 884, 902, 939, 955, 994, 995, 1011, 1018, 1050, 1061, 1071, 1100, 1111, 1126, 1173, 1182, 1202, 1204, 1222, 1238, 1282, 1293, 1322, 1341, 1345, 1364, 1369, 1383, 1408, 1489, 1490, 1495, 1534, 1631, 1654, 1789, 1848, 2944, 3050, 3059, 3089, 3096, 3102, 3136, 3168, 3177, 3189, 3200, 3210
Zero-point energy: 5.911 eV
Entropy at 298.15 K (vibrations below 60 cm^-1 counted as 60): 476.6 J/(mol K)
Rotational constants (GHz): 0.786, 0.541, 0.422

O=C[C@H]1C[C@H](Cl)C(=O)O1, C5H5ClO3

Harmonic vibrations (cm^-1): 39, 93, 127, 171, 210, 307, 406, 485, 526, 641, 693, 719, 772, 848, 897, 932, 1015, 1056, 1087, 1113, 1204, 1210, 1262, 1268, 1321, 1338, 1384, 1406, 1486, 1786, 1868, 2975, 3045, 3073, 3163, 3165
Zero-point energy: 2.672 eV
Entropy at 298.15 K (vibrations below 60 cm^-1 counted as 60): 384.0 J/(mol K)
Rotational constants (GHz): 2.368, 0.985, 0.776

O=C[C@H]1C[C@@H](Cl)C(=O)O1, C5H5ClO3

Harmonic vibrations (cm^-1): 71, 94, 119, 192, 244, 335, 395, 472, 521, 654, 707, 746, 774, 859, 877, 945, 1019, 1037, 1078, 1105, 1178, 1206, 1252, 1262, 1319, 1347, 1356, 1402, 1488, 1787, 1870, 2970, 3076, 3101, 3153, 3169
Zero-point energy: 2.677 eV
Entropy at 298.15 K (vibrations below 60 cm^-1 counted as 60): 379.4 J/(mol K)
Rotational constants (GHz): 1.975, 1.290, 0.968

O=C[C@H]1C[C@@H](Cl)OC1=O, C5H5ClO3

Harmonic vibrations (cm^-1): 67, 79, 111, 201, 275, 346, 388, 472, 614, 641, 684, 718, 784, 825, 893, 965, 987, 1060, 1076, 1108, 1168, 1206, 1232, 1298, 1316, 1340, 1375, 1408, 1489, 1785, 1864, 2975, 3074, 3088, 3157, 3169
Zero-point energy: 2.680 eV
Entropy at 298.15 K (vibrations below 60 cm^-1 counted as 60): 380.3 J/(mol K)
Rotational constants (GHz): 1.683, 1.421, 0.984